A relaxed molecule, computed positions (Å). Atoms in no particular order

Positions:
H1 0.932 -0.551 1.844
C2 0.827 -0.158 -0.675
N3 -1.805 1.632 0.789
H4 4.002 -0.233 -0.914
C5 2.256 -0.401 -0.286
O6 -2.393 1.292 -1.370
O7 0.015 -0.371 1.607
H8 0.666 0.924 -0.675
C9 -1.965 0.860 -0.315
H10 0.677 -0.497 -1.700
C11 -0.148 -0.840 0.276
H12 0.037 -1.918 0.251
H13 -1.258 1.281 1.558
H14 -2.238 -1.046 0.622
O15 2.624 -0.828 0.784
H16 -1.957 2.619 0.689
O17 3.114 -0.075 -1.261
H18 -1.790 -1.090 -1.088
C19 -1.594 -0.602 -0.136

SMILES: NC(=O)C[C@H](O)CC(=O)O